**Computed bonds broken and formed (gas phase, 298.15 K, bond dissociation enthalpies in kcal/mol, machine-learned potential, ±0.5 kcal/mol)**

NCC(=O)NCCO + CCl (chloromethane) → CC(N)C(=O)NCCO + Cl (hydrogen chloride)
Broken: C-H in NCC(=O)NCCO 87.6, C-Cl in CCl (chloromethane) 83.6
Formed: C-C in CC(N)C(=O)NCCO 78.6, H-Cl in Cl (hydrogen chloride) 103.0
ΔH = 171.2 - 181.6 = -10.4 kcal/mol